# Conformers (computed, gas phase, atoms numbered as in the SMILES, hydrogens last, from a machine-learned potential, ±0.1 kcal/mol)

## C=CO[C@H](/C=C/CN)c1ccc(N)cc1

conformer,shape,energy above the lowest (kcal/mol)
1,C1-C2-O3-C4 -3°; C2-O3-C4-C5 -161°; O3-C4-C5-C6 -128°; C5-C6-C7-N8 0°; C6-C7-N8-H24 60°,0.00
2,C1-C2-O3-C4 -3°; C2-O3-C4-C5 -162°; O3-C4-C5-C6 -129°; C5-C6-C7-N8 -123°; C6-C7-N8-H24 65°,0.16
3,C1-C2-O3-C4 -3°; C2-O3-C4-C5 -165°; O3-C4-C5-C6 123°; C5-C6-C7-N8 -122°; C6-C7-N8-H24 67°,0.28
4,C1-C2-O3-C4 -2°; C2-O3-C4-C5 -165°; O3-C4-C5-C6 -1°; C5-C6-C7-N8 116°; C6-C7-N8-H24 -54°,0.47
5,C1-C2-O3-C4 -3°; C2-O3-C4-C5 -164°; O3-C4-C5-C6 0°; C5-C6-C7-N8 -117°; C6-C7-N8-H24 -63°,0.51

## C=CO[C@H](/C=C\CN)c1ccc(N)cc1

conformer,shape,energy above the lowest (kcal/mol)
1,C1-C2-O3-C4 -3°; C2-O3-C4-C5 -166°; O3-C4-C5-C6 148°; C5-C6-C7-N8 102°; C6-C7-N8-H24 -51°,0.00
2,C1-C2-O3-C4 -4°; C2-O3-C4-C5 -165°; O3-C4-C5-C6 135°; C5-C6-C7-N8 112°; C6-C7-N8-H24 -63°,0.56
3,C1-C2-O3-C4 -3°; C2-O3-C4-C5 -78°; O3-C4-C5-C6 132°; C5-C6-C7-N8 -123°; C6-C7-N8-H24 -66°,0.82
4,C1-C2-O3-C4 -2°; C2-O3-C4-C5 -77°; O3-C4-C5-C6 134°; C5-C6-C7-N8 -124°; C6-C7-N8-H24 -65°,0.84
5,C1-C2-O3-C4 -3°; C2-O3-C4-C5 -165°; O3-C4-C5-C6 142°; C5-C6-C7-N8 -21°; C6-C7-N8-H24 179°,1.58

## C=CO[C@H](/C=C\CO)C(N)=O

conformer,shape,energy above the lowest (kcal/mol)
1,C1-C2-O3-C4 -167°; C2-O3-C4-C5 -158°; O3-C4-C5-C6 158°; C5-C6-C7-O8 -1°; C6-C7-O8-H20 64°; hydrogen bond O8-H···O11 1.83 Å,0.00
2,C1-C2-O3-C4 1°; C2-O3-C4-C5 -74°; O3-C4-C5-C6 -74°; C5-C6-C7-O8 -104°; C6-C7-O8-H20 60°; hydrogen bond O8-H···O11 2.07 Å,3.03
3,C1-C2-O3-C4 -170°; C2-O3-C4-C5 56°; O3-C4-C5-C6 151°; C5-C6-C7-O8 7°; C6-C7-O8-H20 59°; hydrogen bond O8-H···O11 1.86 Å,3.34
4,C1-C2-O3-C4 1°; C2-O3-C4-C5 -76°; O3-C4-C5-C6 149°; C5-C6-C7-O8 -92°; C6-C7-O8-H20 -61°,3.71
5,C1-C2-O3-C4 6°; C2-O3-C4-C5 -75°; O3-C4-C5-C6 -19°; C5-C6-C7-O8 106°; C6-C7-O8-H20 -58°,4.24

## C=CO[C@H](/C=C/CO)[C@H]1CO1

conformer,shape,energy above the lowest (kcal/mol)
1,C1-C2-O3-C4 5°; C2-O3-C4-C5 -80°; O3-C4-C5-C6 -13°; C5-C6-C7-O8 -121°; C6-C7-O8-H20 52°,0.00
2,C1-C2-O3-C4 0°; C2-O3-C4-C5 -78°; O3-C4-C5-C6 132°; C5-C6-C7-O8 4°; C6-C7-O8-H20 64°,0.25
3,C1-C2-O3-C4 -7°; C2-O3-C4-C5 -160°; O3-C4-C5-C6 -3°; C5-C6-C7-O8 1°; C6-C7-O8-H20 -178°,0.41
4,C1-C2-O3-C4 -2°; C2-O3-C4-C5 -155°; O3-C4-C5-C6 5°; C5-C6-C7-O8 -3°; C6-C7-O8-H20 -64°,0.79
5,C1-C2-O3-C4 9°; C2-O3-C4-C5 -83°; O3-C4-C5-C6 -2°; C5-C6-C7-O8 -113°; C6-C7-O8-H20 -58°,1.13